Calculated electron affinities of radicals (gas phase, 298.15 K, from a machine-learned potential, ±0.5 kcal/mol)

{"radical": "COC(=O)[C]1C2C=CC=CC12", "anion": "COC(=O)[C-]1C2C=CC=CC12", "electron_affinity_kcal_per_mol": 43.4}